## Conformers of CC(C)/N=C\C=C/[SiH3], computed (isolated molecules, atoms numbered as in the SMILES, hydrogens last, machine-learned potential, ±0.1 kcal/mol)

conformer: shape, energy above the lowest (kcal/mol)
- 1: C1-C2-N4-C5 91°; N4-C5-C6-C7 180°, 0.00
- 2: C1-C2-N4-C5 106°; N4-C5-C6-C7 68°, 2.55
- 3: C1-C2-N4-C5 65°; N4-C5-C6-C7 -180°, 4.14
- 4: C1-C2-N4-C5 -65°; N4-C5-C6-C7 180°, 4.25